Electron affinities of radicals (calculated, gas phase, 298.15 K, machine-learned potential, ±0.02 eV)

| radical | anion | electron affinity (eV) |
| --- | --- | --- |
| [C]#CCNC(=O)OC | [C-]#CCNC(=O)OC | 3.350 |
| C#CC[N]C(=O)OC | C#CC[N-]C(=O)OC | 2.934 |
| [CH2]C(=O)CC=NCBr | [CH2-]C(=O)CC=NCBr | 2.329 |
| O=C([S])C1CC1 | O=C([S-])C1CC1 | 2.879 |
| O=C(S)[C]1CC1 | O=C(S)[C-]1CC1 | 2.089 |